**Heats of reaction (calculated, isolated molecules, 298.15 K, machine-learned potential, ±0.7 kcal/mol)**

| reaction | type | heat of reaction (kcal/mol) | ΔG (kcal/mol) |
| --- | --- | --- | --- |
| COC(=O)c1cscc1Cc1ccccc1 + O[N+](=O)[O-] -> COC(=O)c1cscc1Cc1ccc([N+](=O)[O-])cc1 + O | nitration of the aromatic ring with nitric acid | -31.2 | -29.1 |
| COC(=O)c1cscc1Cc1ccccc1 + O[N+](=O)[O-] -> COC(=O)c1csc([N+](=O)[O-])c1Cc1ccccc1 + O | nitration of the aromatic ring with nitric acid | -24.1 | -21.8 |
| COC(=O)c1cscc1Cc1ccccc1 + O -> CO + O=C(O)c1cscc1Cc1ccccc1 | hydrolysis of the C(=O)-O bond | 4.8 | 3.6 |
| COC(=O)c1cscc1Cc1ccccc1 + C -> COC(=O)c1cscc1C + Cc1ccccc1 | exchange of groups with methane | 3.0 | -0.2 |
| COC(=O)c1cscc1Cl + C -> COC=O + Cc1cscc1Cl | exchange of groups with methane | 5.4 | 3.0 |
| COC(=O)c1cscc1Cl + O -> CO + O=C(O)c1cscc1Cl | hydrolysis of the C(=O)-O bond | 5.0 | 3.8 |
| COC(=O)c1cscc1Cl + O[N+](=O)[O-] -> COC(=O)c1c(Cl)csc1[N+](=O)[O-] + O | nitration of the aromatic ring with nitric acid | -20.8 | -19.6 |
| COC(=O)c1cscc1Cl + ClCl -> O=C(OCCl)c1cscc1Cl + Cl | chlorination of a saturated carbon | -27.7 | -26.8 |
| COC(=O)c1cscc1N + O[N+](=O)[O-] -> COC(=O)c1c(N)csc1[N+](=O)[O-] + O | nitration of the aromatic ring with nitric acid | -19.6 | -18.3 |
| COC(=O)c1cscc1N + O[N+](=O)[O-] -> COC(=O)c1csc([N+](=O)[O-])c1N + O | nitration of the aromatic ring with nitric acid | -33.2 | -31.6 |
| COC(=O)c1cscc1N + ClCl -> Nc1cscc1C(=O)OCCl + Cl | chlorination of a saturated carbon | -28.3 | -27.5 |
| COC(=O)c1cscc1N + ClCl -> COC(=O)c1c(N)csc1Cl + Cl | chlorination of the aromatic ring | -22.4 | -21.8 |
| COC(=O)c1cscc1NC(C)=O + O[N+](=O)[O-] -> COC(=O)c1csc([N+](=O)[O-])c1NC(C)=O + O | nitration of the aromatic ring with nitric acid | -19.8 | -18.2 |
| COC(=O)c1cscc1NC(C)=O + C -> CC + COC(=O)c1cscc1NC=O | exchange of groups with methane | 9.0 | 8.9 |
| COC(=O)c1cscc1NC(C)=O + ClCl -> CC(=O)Nc1cscc1C(=O)OCCl + Cl | chlorination of a saturated carbon | -27.8 | -26.9 |
| COC(=O)c1cscc1NC(C)=O + ClCl -> COC(=O)c1csc(Cl)c1NC(C)=O + Cl | chlorination of the aromatic ring | -19.4 | -19.1 |
| COC(=O)c1cscc1O + ClCl -> COC(=O)c1csc(Cl)c1O + Cl | chlorination of the aromatic ring | -24.1 | -23.8 |
| COC(=O)c1cscc1O + O[N+](=O)[O-] -> COC(=O)c1c(O)csc1[N+](=O)[O-] + O | nitration of the aromatic ring with nitric acid | -17.1 | -16.1 |
| COC(=O)c1cscc1O + ClCl -> COC(=O)c1c(O)csc1Cl + Cl | chlorination of the aromatic ring | -22.9 | -22.3 |
| COC(=O)c1cscc1O + C -> COC=O + Cc1cscc1O | exchange of groups with methane | 14.5 | 11.4 |
| COC(=O)c1cscc1S + O -> CO + O=C(O)c1cscc1S | hydrolysis of the C(=O)-O bond | 5.0 | 3.8 |
| COC(=O)c1cscc1S + ClCl -> O=C(OCCl)c1cscc1S + Cl | chlorination of a saturated carbon | -27.9 | -27.2 |
| COC(=O)c1cscc1S + ClCl -> COC(=O)c1c(S)csc1Cl + Cl | chlorination of the aromatic ring | -21.9 | -21.4 |
| COC(=O)c1cscc1S + C -> COC=O + Cc1cscc1S | exchange of groups with methane | 9.9 | 6.9 |
| COC(=O)c1cscc1SC + ClCl -> CSc1cscc1C(=O)OCCl + Cl | chlorination of a saturated carbon | -28.5 | -27.7 |
| COC(=O)c1cscc1SC + O[N+](=O)[O-] -> COC(=O)c1c(SC)csc1[N+](=O)[O-] + O | nitration of the aromatic ring with nitric acid | -22.2 | -21.0 |
| COC(=O)c1cscc1SC + O -> CO + CSc1cscc1C(=O)O | hydrolysis of the C(=O)-O bond | 4.9 | 3.7 |
| COC(=O)c1cscc1SC + OO -> COC(=O)c1cscc1S(C)=O + O | oxidation of the sulfur atom with hydrogen peroxide | -53.1 | -51.4 |
| COC(=O)c1cscc1[N+](=O)[O-] + C -> COC=O + Cc1cscc1[N+](=O)[O-] | exchange of groups with methane | 3.2 | 1.2 |
| COC(=O)c1cscc1[N+](=O)[O-] + O -> CO + O=C(O)c1cscc1[N+](=O)[O-] | hydrolysis of the C(=O)-O bond | 5.3 | 4.7 |
| COC(=O)c1cscc1[N+](=O)[O-] + O[N+](=O)[O-] -> COC(=O)c1c([N+](=O)[O-])csc1[N+](=O)[O-] + O | nitration of the aromatic ring with nitric acid | -21.8 | -20.2 |
| COC(=O)c1cscc1[N+](=O)[O-] + ClCl -> COC(=O)c1c([N+](=O)[O-])csc1Cl + Cl | chlorination of the aromatic ring | -23.4 | -22.9 |